Computed tautomeric equilibria (isolated molecules, 298.15 K, from a machine-learned potential, ±1.9 kJ/mol)

tautomer A                  tautomer B                  ΔH (A to B) (kJ/mol)  ΔG (A to B) (kJ/mol)
COC(O)(CC(C)=O)CN(C)C       C=C(O)CC(O)(CN(C)C)OC       54.9                  58.6
COC(O)(CC(C)=O)CN(C)C       COC(O)(C=C(C)O)CN(C)C       27.9                  30.6
NC1CCN(Br)C(=O)C1           NC1C=C(O)N(Br)CC1           85.1                  84.4
CC(=O)NC1CC(=O)N(C(N)=O)C1  C=C(O)NC1C=C(O)N(C(N)=O)C1  190.9                 195.7
CC(=O)NC1CC(=O)N(C(N)=O)C1  C=C(O)NC1CC(=O)N(C(N)=O)C1  105.0                 108.6
CC(=O)NC1CC(=O)N(C(N)=O)C1  CC(=O)NC1C=C(O)N(C(N)=O)C1  84.9                  86.3
CC(=O)NC1CC(=O)N(C(N)=O)C1  C=C(O)NC1C=C(O)N(C(=N)O)C1  273.1                 279.7
CC(=O)C1CC(=O)N(Cl)C1       CC(O)=C1C=C(O)N(Cl)C1       113.3                 112.2
CC(=O)C1CC(=O)N(Cl)C1       C=C(O)C1CC(=O)N(Cl)C1       43.1                  46.0
CC(=O)C1CC(=O)N(Cl)C1       CC(O)=C1CC(=O)N(Cl)C1       38.6                  37.1
CC(=O)C1CC(=O)N(Cl)C1       C=C(O)C1C=C(O)N(Cl)C1       131.1                 135.0
C=C(C)C(O)CC(=O)CN          C=C(C)C(O)CC(O)C=N          33.0                  35.6
C=C(C)C(O)CC(=O)CN          C=C(C)C(O)C=C(O)CN          40.9                  42.5
C=C(C)C(O)CC(=O)CN          C=C(C)C(O)CC(O)=CN          28.1                  31.2
COC(=O)c1nc(C(N)=O)co1      COC(=O)c1nc(C(=N)O)co1      52.6                  54.2